# Calculated effects of one substituent (isolated molecules, 298.15 K, ±0.5 kcal/mol)

## Bond dissociation enthalpy

substituent: molecule; product; bond dissociation enthalpy (kcal/mol)
- benzyl: OCCCCCc1ccccc1; [CH2]O + [CH2]CCCc1ccccc1; 85.9
- methyl: CCCCCO; [CH2]CCC + [CH2]O; 86.0
- cyclopropyl: OCCCCC1CC1; [CH2]O + [CH2]CCC1CC1; 86.0
- H: CCCCO; [CH2]CC + [CH2]O; 86.1
- ethyl: CCCCCCO; [CH2]CCCC + [CH2]O; 86.1
- isopropyl: CC(C)CCCCO; [CH2]CCC(C)C + [CH2]O; 86.2
- mercapto: OCCCCS; [CH2]O + [CH2]CCS; 86.2
- vinyl: C=CCCCCO; [CH2]CCC=C + [CH2]O; 86.4
- methylthio: CSCCCCO; [CH2]CCSC + [CH2]O; 86.4
- trifluoromethyl: OCCCCC(F)(F)F; [CH2]O + [CH2]CCC(F)(F)F; 86.6
- methoxycarbonyl: COC(=O)CCCCO; [CH2]CCC(=O)OC + [CH2]O; 86.8
- fluoro: OCCCCF; [CH2]O + [CH2]CCF; 86.8
- bromo: OCCCCBr; [CH2]O + [CH2]CCBr; 87.0
- methylperoxy: COOCCCCO; [CH2]CCOOC + [CH2]O; 87.7
- nitro: O=[N+]([O-])CCCCO; [CH2]CC[N+](=O)[O-] + [CH2]O; 87.8
- aminomethyl: NCCCCCO; [CH2]CCCN + [CH2]O; 87.9
- hydroxy: OCCCCO; [CH2]O + [CH2]CCO; 88.1
- methylsulfonyl: CS(=O)(=O)CCCCO; [CH2]CCS(C)(=O)=O + [CH2]O; 89.1
- acetamido: CC(=O)NCCCCO; [CH2]CCNC(C)=O + [CH2]O; 89.7
- dimethylamino: CN(C)CCCCO; [CH2]CCN(C)C + [CH2]O; 89.8

- acetamido: CC(=O)NC(NC(=O)c1ccccc1)C(C)(C)C; CC(=O)NC(NC(=O)c1c[c]ccc1)C(C)(C)C + [H]; 112.4
- aminomethyl: CC(C)(C)C(CN)NC(=O)c1ccccc1; CC(C)(C)C(CN)NC(=O)c1c[c]ccc1 + [H]; 112.6
- tert-butyl: CC(C)(C)C(NC(=O)c1ccccc1)C(C)(C)C; CC(C)(C)C(NC(=O)c1c[c]ccc1)C(C)(C)C + [H]; 112.7
- dimethylamino: CN(C)C(NC(=O)c1ccccc1)C(C)(C)C; CN(C)C(NC(=O)c1c[c]ccc1)C(C)(C)C + [H]; 112.7
- H: CC(C)(C)CNC(=O)c1ccccc1; CC(C)(C)CNC(=O)c1c[c]ccc1 + [H]; 112.7
- ethyl: CCC(NC(=O)c1ccccc1)C(C)(C)C; CCC(NC(=O)c1c[c]ccc1)C(C)(C)C + [H]; 112.7
- carboxy: CC(C)(C)C(NC(=O)c1ccccc1)C(=O)O; CC(C)(C)C(NC(=O)c1c[c]ccc1)C(=O)O + [H]; 112.7
- methoxycarbonyl: COC(=O)C(NC(=O)c1ccccc1)C(C)(C)C; COC(=O)C(NC(=O)c1c[c]ccc1)C(C)(C)C + [H]; 112.8
- ethynyl: C#CC(NC(=O)c1ccccc1)C(C)(C)C; C#CC(NC(=O)c1c[c]ccc1)C(C)(C)C + [H]; 112.8
- mercapto: CC(C)(C)C(S)NC(=O)c1ccccc1; CC(C)(C)C(S)NC(=O)c1c[c]ccc1 + [H]; 112.8
- acetyl: CC(=O)C(NC(=O)c1ccccc1)C(C)(C)C; CC(=O)C(NC(=O)c1c[c]ccc1)C(C)(C)C + [H]; 112.9
- methoxy: COC(NC(=O)c1ccccc1)C(C)(C)C; COC(NC(=O)c1c[c]ccc1)C(C)(C)C + [H]; 112.9
- formyl: CC(C)(C)C(C=O)NC(=O)c1ccccc1; CC(C)(C)C(C=O)NC(=O)c1c[c]ccc1 + [H]; 112.9
- fluoro: CC(C)(C)C(F)NC(=O)c1ccccc1; CC(C)(C)C(F)NC(=O)c1c[c]ccc1 + [H]; 112.9
- carbamoyl: CC(C)(C)C(NC(=O)c1ccccc1)C(N)=O; CC(C)(C)C(NC(=O)c1c[c]ccc1)C(N)=O + [H]; 112.9
- methylsulfonyl: CC(C)(C)C(NC(=O)c1ccccc1)S(C)(=O)=O; CC(C)(C)C(NC(=O)c1c[c]ccc1)S(C)(=O)=O + [H]; 112.9
- chloro: CC(C)(C)C(Cl)NC(=O)c1ccccc1; CC(C)(C)C(Cl)NC(=O)c1c[c]ccc1 + [H]; 113.0
- hydroxymethyl: CC(C)(C)C(CO)NC(=O)c1ccccc1; CC(C)(C)C(CO)NC(=O)c1c[c]ccc1 + [H]; 113.0
- bromo: CC(C)(C)C(Br)NC(=O)c1ccccc1; CC(C)(C)C(Br)NC(=O)c1c[c]ccc1 + [H]; 113.0
- nitro: CC(C)(C)C(NC(=O)c1ccccc1)[N+](=O)[O-]; CC(C)(C)C(NC(=O)c1c[c]ccc1)[N+](=O)[O-] + [H]; 113.0

## Proton affinity

substituent: molecule; product; proton affinity (kcal/mol)
- nitro: NCC1CN([N+](=O)[O-])CCO1; NCC1C[NH+]([N+](=O)[O-])CCO1; 205.7
- ethynyl: C#CN1CCOC(CN)C1; C#C[NH+]1CCOC(CN)C1; 211.9
- fluoro: NCC1CN(F)CCO1; NCC1C[NH+](F)CCO1; 216.8
- chloro: NCC1CN(Cl)CCO1; NCC1C[NH+](Cl)CCO1; 219.5
- bromo: NCC1CN(Br)CCO1; NCC1C[NH+](Br)CCO1; 221.2
- vinyl: C=CN1CCOC(CN)C1; C=C[NH+]1CCOC(CN)C1; 221.9
- hydroxy: NCC1CN(O)CCO1; NCC1C[NH+](O)CCO1; 223.2
- acetamido: CC(=O)NN1CCOC(CN)C1; CC(=O)N[NH+]1CCOC(CN)C1; 225.0
- methoxy: CON1CCOC(CN)C1; CO[NH+]1CCOC(CN)C1; 225.8
- amino: NCC1CN(N)CCO1; NCC1C[NH+](N)CCO1; 228.8
- cyclopropyl: NCC1CN(C2CC2)CCO1; NCC1C[NH+](C2CC2)CCO1; 230.8
- H: NCC1CNCCO1; NCC1C[NH2+]CCO1; 231.0
- ethyl: CCN1CCOC(CN)C1; CC[NH+]1CCOC(CN)C1; 231.8
- phenyl: NCC1CN(c2ccccc2)CCO1; NCC1C[NH+](c2ccccc2)CCO1; 232.6
- dimethylamino: CN(C)N1CCOC(CN)C1; CN(C)[NH+]1CCOC(CN)C1; 233.1
- methyl: CN1CCOC(CN)C1; C[NH+]1CCOC(CN)C1; 233.6
- aminomethyl: NCC1CN(CN)CCO1; NCC1C[NH+](CN)CCO1; 236.7
- benzyl: NCC1CN(Cc2ccccc2)CCO1; NCC1C[NH+](Cc2ccccc2)CCO1; 236.9
- isopropyl: CC(C)N1CCOC(CN)C1; CC(C)[NH+]1CCOC(CN)C1; 237.8
- tert-butyl: CC(C)(C)N1CCOC(CN)C1; CC(C)(C)[NH+]1CCOC(CN)C1; 239.1